Computed positions (bohr), relaxed molecules. Atoms in the order of the SMILES, hydrogens last

C=C(CC#N)CO/C=C\OC(C)=O:

Double bonds: C1=C2, C8=C9, C11=O13
Triple bond: C4#N5

Angles: C1–C2–C3 122°, C1–C2–C6 122°, C3–C2–C6 116°, C2–C3–C4 111°, C3–C4–N5 178°, C2–C6–O7 112°, C6–O7–C8 114°, O7–C8–C9 122°, C8–C9–O10 122°, C9–O10–C11 118°, O10–C11–C12 110°, O10–C11–O13 124°, C12–C11–O13 126°

atom x y z
C1 6.000 1.442 -1.221
C2 3.497 1.455 -1.494
C3 1.852 3.430 -0.262
C4 0.263 4.728 -2.123
N5 -0.973 5.700 -3.639
C6 2.153 -0.525 -3.014
O7 0.174 -1.693 -1.601
C8 0.983 -3.111 0.369
C9 -0.596 -3.949 2.134
O10 -3.173 -3.483 2.048
C11 -3.958 -1.065 2.423
C12 -6.757 -0.887 2.075
O13 -2.569 0.644 2.962
H14 6.969 2.901 -0.173
H15 7.140 -0.032 -2.061
H16 3.011 4.823 0.712
H17 0.596 2.547 1.117
H18 1.207 0.318 -4.634
H19 3.491 -1.947 -3.680
H20 2.976 -3.565 0.466
H21 0.021 -5.135 3.668
H22 -7.226 -1.378 0.134
H23 -7.376 1.021 2.486
H24 -7.701 -2.234 3.308

C=C/C=C(/C=O)C(C)C:

Double bonds: C1=C2, C3=C4, C5=O6

Angles: C1–C2–C3 122°, C2–C3–C4 128°, C3–C4–C5 115°, C3–C4–C7 125°, C5–C4–C7 120°, C4–C5–O6 126°, C4–C7–C8 111°, C4–C7–C9 111°, C8–C7–C9 111°

atom x y z
C1 -2.772 5.905 1.687
C2 -1.853 3.550 1.514
C3 -0.674 2.617 -0.775
C4 0.323 0.300 -1.181
C5 1.390 -0.077 -3.729
O6 2.376 -2.001 -4.488
C7 0.403 -1.819 0.716
C8 3.124 -2.559 1.352
C9 -1.112 -4.107 -0.196
H10 -3.647 6.582 3.401
H11 -2.660 7.198 0.109
H12 -1.991 2.301 3.124
H13 -0.595 3.959 -2.329
H14 1.232 1.590 -4.980
H15 -0.479 -1.140 2.451
H16 4.190 -0.939 2.047
H17 4.080 -3.310 -0.306
H18 3.130 -4.008 2.817
H19 -1.123 -5.563 1.260
H20 -0.275 -4.896 -1.900
H21 -3.063 -3.587 -0.601

CS(=O)(=O)C[C@H](S)C=O:

Double bonds: S2=O3, S2=O4, C8=O9

Angles: C1–S2–O3 108°, C1–S2–O4 108°, C1–S2–C5 105°, O3–S2–O4 120°, O3–S2–C5 107°, O4–S2–C5 107°, S2–C5–C6 112°, C5–C6–S7 113°, C5–C6–C8 114°, S7–C6–C8 106°, C6–C8–O9 123°

atom x y z
C1 -1.718 -3.471 -1.900
S2 -0.607 -0.485 -2.873
O3 -2.655 1.289 -2.672
O4 0.680 -0.808 -5.233
C5 1.730 0.412 -0.566
C6 0.747 2.394 1.252
S7 3.238 3.785 3.171
C8 -1.203 1.415 3.085
O9 -1.509 -0.808 3.509
H10 -2.464 -3.330 0.005
H11 -3.195 -3.958 -3.243
H12 -0.174 -4.819 -2.015
H13 3.295 1.152 -1.674
H14 2.343 -1.285 0.423
H15 -0.060 3.985 0.225
H16 3.831 1.657 4.405
H17 -2.279 2.875 4.101

CC(=O)C[C@H](C=O)/C=C/c1ccc(F)cc1:

Double bonds: C2=O3, C6=O7, C8=C9
Aromatic bonds: C10:C11, C10:C16, C11:C12, C12:C13, C13:C15, C15:C16

Angles: C1–C2–O3 122°, C1–C2–C4 116°, O3–C2–C4 121°, C2–C4–C5 112°, C4–C5–C6 110°, C4–C5–C8 113°, C6–C5–C8 108°, C5–C6–O7 124°, C5–C8–C9 124°, C8–C9–C10 127°, C9–C10–C11 123°, C9–C10–C16 119°, C11–C10–C16 118°, C10–C11–C12 121°, C11–C12–C13 119°, C12–C13–F14 119°, C12–C13–C15 122°, F14–C13–C15 119°, C13–C15–C16 118°, C10–C16–C15 121°

atom x y z
C1 0.965 -5.361 -7.962
C2 -0.760 -4.033 -6.138
O3 -3.036 -4.033 -6.384
C4 0.501 -2.695 -3.940
C5 -1.177 -0.665 -2.800
C6 -1.610 1.441 -4.698
O7 -0.464 1.639 -6.659
C8 -0.061 0.480 -0.456
C9 -1.305 0.679 1.735
C10 -0.353 1.787 4.092
C11 2.038 2.900 4.296
C12 2.870 3.912 6.565
C13 1.282 3.808 8.645
F14 2.086 4.786 10.842
C15 -1.092 2.734 8.527
C16 -1.893 1.731 6.235
H17 2.374 -6.477 -6.954
H18 -0.121 -6.553 -9.229
H19 1.976 -3.933 -9.052
H20 2.293 -1.892 -4.569
H21 0.948 -4.127 -2.518
H22 -3.032 -1.453 -2.357
H23 -3.031 2.859 -4.134
H24 1.855 1.191 -0.634
H25 -3.215 -0.065 1.830
H26 3.273 2.986 2.674
H27 4.712 4.772 6.742
H28 -2.273 2.693 10.190
H29 -3.748 0.881 6.110